Tautomers, computed (isolated molecules, 298.15 K, ±0.6 kcal/mol)

tautomer A,tautomer B,ΔH (A to B) (kcal/mol),ΔG (A to B) (kcal/mol)
CS(=O)(=O)C(=N)C(O)OC=C(O)O,CS(=O)(=O)C(N)C(=O)OCC(=O)O,-47.9,-47.1
CS(=O)(=O)C(N)C(=O)OC=C(O)O,CS(=O)(=O)C(N)C(=O)OCC(=O)O,-23.2,-22.7
CS(=O)(=O)C(N)=C(O)OC=C(O)O,CS(=O)(=O)C(N)C(=O)OCC(=O)O,-43.1,-43.1
CS(=O)(=O)C(=N)C(O)OCC(=O)O,CS(=O)(=O)C(N)C(=O)OCC(=O)O,-22.4,-21.9